Relaxed molecules, calculated positions (Å). Atoms in no particular order

| atom | x (Å) | y (Å) | z (Å) |
| --- | --- | --- | --- |
| C1 | 0.914 | -2.036 | 0.033 |
| N2 | 0.382 | -3.065 | -0.029 |
| B3 | 1.597 | -0.658 | 0.112 |
| H4 | -2.623 | -0.012 | 0.278 |
| H5 | 1.348 | 1.208 | -0.940 |
| O6 | -1.464 | 1.652 | -0.371 |
| C7 | -0.639 | 0.500 | -0.545 |
| H8 | 0.893 | 1.279 | 0.723 |
| C9 | -1.695 | 0.511 | 0.464 |
| H10 | -1.426 | 0.648 | 1.504 |
| C11 | 0.805 | 0.647 | -0.169 |
| H12 | -0.837 | -0.040 | -1.465 |
| H13 | 2.745 | -0.633 | 0.404 |

Bonds of each atom but hydrogen, with their lengths:
C1: N2 1.160, B3 1.540
N2: C1 1.160
B3: C1 1.540, C11 1.552, H13 1.185
O6: C7 1.428, C9 1.433
C7: O6 1.428, C9 1.461, C11 1.499, H12 1.085
C9: H4 1.081, O6 1.433, C7 1.461, H10 1.083
C11: B3 1.552, H5 1.097, C7 1.499, H8 1.097

Triple bond: C1#N2

SMILES: N#CBC[C@H]1CO1

Atoms in the order of the SMILES: N2, C1, B3, C11, C7, C9, O6


| atom | x (Å) | y (Å) | z (Å) |
| --- | --- | --- | --- |
| H1 | -1.732 | 0.372 | -1.442 |
| H2 | -1.145 | -1.242 | 0.804 |
| C3 | 0.940 | -0.614 | 1.252 |
| C4 | 0.262 | 0.085 | -1.152 |
| H5 | -1.016 | 0.035 | 2.094 |
| C6 | -0.558 | -0.449 | 1.246 |
| H7 | 1.486 | -0.242 | 2.105 |
| N8 | -0.866 | 0.655 | -1.883 |
| C9 | 0.295 | 0.376 | 0.326 |
| H10 | 0.405 | 1.421 | 0.587 |
| H11 | 0.245 | -0.998 | -1.294 |
| H12 | 1.345 | -1.512 | 0.810 |
| H13 | 1.179 | 0.445 | -1.621 |
| H14 | -0.838 | 1.665 | -1.831 |

Bonds of each atom but hydrogen, with their lengths:
C3: C6 1.507, H7 1.079, C9 1.501, H12 1.080
C4: N8 1.460, C9 1.507, H11 1.092, H13 1.091
C6: H2 1.081, C3 1.507, H5 1.078, C9 1.502
N8: H1 1.012, C4 1.460, H14 1.012
C9: C3 1.501, C4 1.507, C6 1.502, H10 1.083

SMILES: NCC1CC1

Atoms in the order of the SMILES: N8, C4, C9, C6, C3


| atom | x (Å) | y (Å) | z (Å) |
| --- | --- | --- | --- |
| H1 | -2.829 | -2.376 | 0.268 |
| C2 | 0.038 | 0.205 | -0.003 |
| C3 | -2.029 | -1.651 | 0.191 |
| H4 | -1.668 | -3.697 | -1.529 |
| H5 | 1.134 | 2.068 | 2.115 |
| H6 | 1.514 | 3.624 | -0.845 |
| H7 | 1.069 | -1.275 | -1.145 |
| Cl8 | -0.167 | -4.543 | 0.057 |
| C9 | 0.159 | -1.047 | -0.603 |
| C10 | 0.719 | 2.882 | -0.773 |
| C11 | -0.724 | -3.326 | -1.142 |
| H12 | 0.301 | 2.713 | -1.763 |
| H13 | -0.061 | 3.251 | -0.108 |
| H14 | -1.238 | 1.489 | 1.172 |
| H15 | 2.338 | 0.772 | 1.951 |
| C16 | 1.958 | 1.691 | 1.509 |
| O17 | 2.495 | 0.791 | -1.040 |
| C18 | -1.128 | 0.522 | 0.699 |
| C19 | -2.158 | -0.405 | 0.793 |
| H20 | -3.061 | -0.159 | 1.333 |
| H21 | 0.018 | -3.316 | -1.933 |
| C22 | -0.870 | -1.981 | -0.509 |
| H23 | 2.758 | 2.429 | 1.482 |
| P24 | 1.431 | 1.339 | -0.176 |

Bonds of each atom but hydrogen, with their lengths:
C2: C9 1.394, C18 1.397, P24 1.805
C3: H1 1.082, C19 1.390, C22 1.394
Cl8: C11 1.797
C9: C2 1.394, H7 1.083, C22 1.393
C10: H6 1.090, H12 1.088, H13 1.089, P24 1.801
C11: H4 1.086, Cl8 1.797, H21 1.085, C22 1.494
C16: H5 1.090, H15 1.088, H23 1.089, P24 1.800
O17: P24 1.476
C18: C2 1.397, H14 1.082, C19 1.389
C19: C3 1.390, C18 1.389, H20 1.081
C22: C3 1.394, C9 1.393, C11 1.494
P24: C2 1.805, C10 1.801, C16 1.800, O17 1.476

Double bond: O17=P24
Aromatic bonds: C2:C9, C2:C18, C3:C19, C3:C22, C9:C22, C18:C19

SMILES: CP(C)(=O)c1cccc(CCl)c1

Atoms in the order of the SMILES: C10, P24, C16, O17, C2, C18, C19, C3, C22, C11, Cl8, C9


| atom | x (Å) | y (Å) | z (Å) |
| --- | --- | --- | --- |
| S1 | 2.856 | -0.895 | 1.215 |
| C2 | 1.697 | 0.428 | 1.636 |
| C3 | -1.410 | -0.947 | 0.007 |
| H4 | 2.388 | -0.438 | -1.116 |
| C5 | 0.500 | 0.370 | 0.720 |
| O6 | 0.369 | 1.195 | -0.180 |
| C7 | -0.439 | -0.721 | 0.913 |
| H8 | -2.800 | -1.856 | -0.792 |
| H9 | 4.010 | -1.096 | -0.827 |
| S10 | -1.651 | -0.011 | -1.551 |
| H11 | -3.387 | 0.975 | -0.273 |
| H12 | 2.176 | 1.400 | 1.542 |
| H13 | 3.675 | 0.611 | -0.477 |
| H14 | 1.407 | 0.251 | 2.670 |
| H15 | -0.337 | -1.391 | 1.755 |
| H16 | -1.867 | 1.948 | -0.193 |
| C17 | -2.540 | 1.378 | -0.823 |
| H18 | -2.887 | 1.977 | -1.661 |
| C19 | 3.260 | -0.395 | -0.468 |
| O20 | -2.296 | -1.918 | 0.068 |
| O21 | -2.722 | -0.866 | -2.164 |

Bonds of each atom but hydrogen, with their lengths:
S1: C2 1.809, C19 1.802
C2: S1 1.809, C5 1.508, H12 1.088, H14 1.088
C3: C7 1.347, S10 1.833, O20 1.316
C5: C2 1.508, O6 1.228, C7 1.452
O6: C5 1.228
C7: C3 1.347, C5 1.452, H15 1.081
S10: C3 1.833, C17 1.803, O21 1.501
C17: S10 1.803, H11 1.087, H16 1.084, H18 1.087
C19: S1 1.802, H4 1.087, H9 1.088, H13 1.088
O20: C3 1.316, H8 0.999
O21: S10 1.501

Double bonds: C3=C7, C5=O6, S10=O21

C7=C3 Z: C5 and S10 on the same side

SMILES: CSCC(=O)/C=C(/O)[S@](C)=O

Atoms in the order of the SMILES: C19, S1, C2, C5, O6, C7, C3, O20, S10, C17, O21